Tautomers (calculated, isolated molecules, 298.15 K, ±2 kJ/mol):

tautomer A: tautomer B; ΔH (A to B) (kJ/mol); ΔG (A to B) (kJ/mol); B at equilibrium (%)
- CC(=O)NC(N)C(=O)OCC(C)C: CC(=O)N=C(N)C(O)OCC(C)C; 51.1; 53.9; <1
- CC(=O)NC(N)C(=O)OCC(C)C: CC(O)=NC(N)=C(O)OCC(C)C; 122.4; 125.9; <1
- CC(=O)NC(N)C(=O)OCC(C)C: C=C(O)NC(N)C(=O)OCC(C)C; 103.0; 107.5; <1
- CC(=O)NC(N)C(=O)OCC(C)C: CC(=O)NC(N)=C(O)OCC(C)C; 88.4; 92.1; <1
- CC(=O)NC(N)C(=O)OCC(N)=O: CC(=O)NC(N)C(=O)OCC(=N)O; 60.4; 60.3; <1
- CC(=O)NC(N)C(=O)OCC(N)=O: CC(O)=NC(N)C(=O)OCC(N)=O; 41.1; 45.0; <1
- CC(=O)NC(N)C(=O)OCC(N)=O: CC(O)=NC(N)=C(O)OCC(N)=O; 132.6; 133.7; <1
- CC(=O)NC(N)C(=O)OCC(N)=O: C=C(O)NC(N)=C(O)OCC(=N)O; 260.0; 260.7; <1
- CC(=O)NC(N)C(=O)OCC1CC1: CC(O)=NC(N)=C(O)OCC1CC1; 120.2; 124.4; <1
- CC(=O)NC(N)C(=O)OCC1CC1: CC(=O)N=C(N)C(O)OCC1CC1; 53.0; 56.8; <1
- CC(=O)NC(N)C(=O)OCC1CC1: CC(=O)NC(N)=C(O)OCC1CC1; 84.9; 89.3; <1
- CC(=O)NC(N)C(=O)OCC1CC1: C=C(O)NC(N)=C(O)OCC1CC1; 200.6; 204.4; <1